**Electron affinities of radicals (calculated, gas phase, 298.15 K, ±0.6 kcal/mol)**

radical: anion | electron affinity (kcal/mol)
CCCC[NH]: CCCC[NH-] | 16.3
CN(C)c1ccc2cc(C[NH])oc2c1: CN(C)c1ccc2cc(C[NH-])oc2c1 | 26.5
C#Cc1cccc(N[CH]C(C)=O)c1: C#Cc1cccc(N[CH-]C(C)=O)c1 | 38.0
COC1(P(C)C)Cc2ncnnc2CC1([N]O)N(C)CC(O)CO: COC1(P(C)C)Cc2ncnnc2CC1([N-]O)N(C)CC(O)CO | 40.8
COC1(P(C)C)Cc2ncnnc2CC1(N[O])N(C)CC(O)CO: COC1(P(C)C)Cc2ncnnc2CC1(N[O-])N(C)CC(O)CO | 41.9
C#Cc1cccc([N]CC(C)=O)c1: C#Cc1cccc([N-]CC(C)=O)c1 | 52.1
[CH2]S(=O)(=O)c1cccc(NCC(C)C)c1: [CH2-]S(=O)(=O)c1cccc(NCC(C)C)c1 | 52.2
CC(C)C[N]c1cccc(S(C)(=O)=O)c1: CC(C)C[N-]c1cccc(S(C)(=O)=O)c1 | 53.0
C#Cc1cccc(NCC([CH2])=O)c1: C#Cc1cccc(NCC([CH2-])=O)c1 | 55.3
[CH2]S(=O)(=O)c1ccc2ccc(CC)cc2n1: [CH2-]S(=O)(=O)c1ccc2ccc(CC)cc2n1 | 56.1
COC1(P(C)C)Cc2ncnnc2CC1(NO)N(C)CC(O)C[O]: COC1(P(C)C)Cc2ncnnc2CC1(NO)N(C)CC(O)C[O-] | 57.1
[CH2]C(=O)CC(=O)ON=C[N+](=O)[O-]: [CH2-]C(=O)CC(=O)ON=C[N+](=O)[O-] | 58.2
[CH2]S(=O)(=O)c1ccncc1C(C)C: [CH2-]S(=O)(=O)c1ccncc1C(C)C | 62.4
C#CC1C[C](C(N)=O)C(=O)O1: C#CC1C[C-](C(N)=O)C(=O)O1 | 65.6
[O]Cc1cc(S(=O)(=O)C(Cc2cncs2)[N+](=O)[O-])ccn1: O=[N+]([O-])C(Cc1cncs1)S(=O)(=O)c1ccnc(C[O-])c1 | 66.7
[C]#Cc1cccc(NCC(C)=O)c1: [C-]#Cc1cccc(NCC(C)=O)c1 | 72.9
C#CC1CC(C([NH])=O)C(=O)O1: C#CC1CC(C([NH-])=O)C(=O)O1 | 79.5
CC(=O)[CH]C(=O)ON=C[N+](=O)[O-]: CC(=O)[CH-]C(=O)ON=C[N+](=O)[O-] | 82.0
[C]#CC1CC(C(N)=O)C(=O)O1: [C-]#CC1CC(C(N)=O)C(=O)O1 | 86.0